Computed vibrations (gas phase, harmonic)

**CC1(c2cccs2)OCCO1, C8H10O2S**

Frequencies (harmonic, cm-1): 31, 86, 101, 170, 201, 225, 311, 317, 353, 451, 510, 572, 634, 662, 715, 738, 744, 766, 846, 855, 870, 900, 906, 922, 968, 1040, 1068, 1077, 1084, 1103, 1144, 1179, 1237, 1247, 1256, 1259, 1280, 1376, 1381, 1388, 1416, 1476, 1491, 1491, 1522, 1537, 1573, 3045, 3057, 3060, 3115, 3137, 3149, 3155, 3214, 3228, 3253
Zero-point energy: 4.581 eV
Entropy at 298.15 K (vibrations below 60 cm^-1 counted as 60): 413.7 J/(mol K)
Rotational constants (GHz): 1.773, 0.781, 0.750

**Nc1ccccc1OC(=O)c1cccc(OC(=O)c2ccc[nH]2)c1, C18H14N2O4**

Frequencies (harmonic, cm-1): 15, 20, 27, 37, 57, 79, 96, 111, 148, 158, 168, 185, 196, 234, 281, 307, 315, 328, 355, 410, 433, 439, 468, 493, 500, 544, 547, 564, 566, 600, 608, 620, 650, 684, 689, 712, 742, 754, 756, 769, 775, 780, 814, 834, 846, 849, 869, 883, 898, 902, 929, 937, 938, 952, 976, 985, 1000, 1019, 1053, 1056, 1092, 1096, 1107, 1112, 1126, 1166, 1169, 1175, 1184, 1219, 1241, 1287, 1295, 1302, 1314, 1336, 1341, 1351, 1352, 1452, 1481, 1484, 1488, 1497, 1521, 1544, 1596, 1633, 1637, 1654, 1659, 1678, 1774, 1776, 3172, 3194, 3199, 3202, 3217, 3219, 3224, 3229, 3256, 3270, 3279, 3533, 3633, 3662
Zero-point energy: 7.897 eV
Entropy at 298.15 K (vibrations below 60 cm^-1 counted as 60): 613.0 J/(mol K)
Rotational constants (GHz): 0.738, 0.080, 0.077